## Proton affinities (calculated, gas phase, 298.15 K, from a machine-learned potential, ±2 kJ/mol)

### N#CC1CCN(c2ccccc2)C(=O)C1

ion formed: atom, proton affinity (kJ/mol)
N#CC1CCN(c2ccccc2)C(=[OH+])C1: O, 920.8
[NH+]#CC1CCN(c2ccccc2)C(=O)C1: N, 788.4

### O=CC=CC=CC1CCC1

[OH+]=CC=CC=CC1CCC1: O, 878.6

### CSCCCS(C)(=O)=O

C[SH+]CCCS(C)(=O)=O: S, 878.7
CSCCCS(C)(=O)=[OH+]: O, 877.3

### NC(C(=O)OCF)[N+](=O)[O-]

[NH3+]C(C(=O)OCF)[N+](=O)[O-]: N, 823.3
NC(C(=[OH+])OCF)[N+](=O)[O-]: O, 780.4

### NC(=O)C1CC(N)CO1

NC(=O)C1CC([NH3+])CO1: N, 964.9

### CCCC(=O)N(C)C

CCCC(=[OH+])N(C)C: O, 925.0